## Conformers (computed, gas phase, atoms numbered as in the SMILES, hydrogens last, machine-learned potential, ±0.004 eV)

### CC(=O)OC[C@@H](CCF)C(F)(F)F

conformer  shape                                                                                      relative energy (eV)
1          C1-C2-O4-C5 179°; C2-O4-C5-C6 101°; O4-C5-C6-C7 -65°; C5-C6-C7-C8 -69°; C6-C7-C8-F9 -58°   0.000
2          C1-C2-O4-C5 -176°; C2-O4-C5-C6 77°; O4-C5-C6-C7 69°; C5-C6-C7-C8 -60°; C6-C7-C8-F9 -53°    0.023
3          C1-C2-O4-C5 -180°; C2-O4-C5-C6 -77°; O4-C5-C6-C7 159°; C5-C6-C7-C8 -83°; C6-C7-C8-F9 174°  0.054
4          C1-C2-O4-C5 -177°; C2-O4-C5-C6 174°; O4-C5-C6-C7 -53°; C5-C6-C7-C8 -65°; C6-C7-C8-F9 71°   0.070
5          C1-C2-O4-C5 -180°; C2-O4-C5-C6 178°; O4-C5-C6-C7 77°; C5-C6-C7-C8 -71°; C6-C7-C8-F9 -59°   0.073

### NC(=O)[C@@H]1CC(=O)N(N)C1

conformer  shape                                                    relative energy (eV)
1          H11-N1-C2-O3 -3°; N1-C2-C4-C5 -131°; C6-N8-N9-H16 99°    0.000
2          H11-N1-C2-O3 176°; N1-C2-C4-C5 72°; C6-N8-N9-H16 6°      0.027
3          H11-N1-C2-O3 -4°; N1-C2-C4-C5 -63°; C6-N8-N9-H16 100°    0.028
4          H11-N1-C2-O3 -177°; N1-C2-C4-C5 -68°; C6-N8-N9-H16 11°   0.031
5          H11-N1-C2-O3 -172°; N1-C2-C4-C5 -172°; C6-N8-N9-H16 11°  0.052

### CNc1cnn(C(=O)N[C@@H]2COC[C@@]3(/C=N/O)CCNC[C@@H]23)c1

conformer  shape                                                                                                                                                                                                                                               relative energy (eV)
1          C1-N2-C3-C4 -20°; N5-N6-C7-O8 180°; N6-C7-N9-C10 -179°; C7-N9-C10-C11 -87°; C13-C14-C15-N16 -101°; N9 on C10 equatorial; C15 on C14 equatorial; C18 on C14 axial; C21 on C22 equatorial; C13 on C14 equatorial; C15 on C14 axial; C10 on C22 axial  0.000
2          C1-N2-C3-C4 -21°; N5-N6-C7-O8 179°; N6-C7-N9-C10 178°; C7-N9-C10-C11 -82°; C13-C14-C15-N16 -104°                                                                                                                                                    0.283

### CNc1cnn(C(=O)N[C@@H]2COC[C@@]3(/C=N\O)CCNC[C@H]23)c1

conformer  shape                                                                                             relative energy (eV)
1          C1-N2-C3-C4 -20°; N5-N6-C7-O8 -179°; N6-C7-N9-C10 179°; C7-N9-C10-C11 -137°; C13-C14-C15-N16 58°  0.000
2          C1-N2-C3-C4 -21°; N5-N6-C7-O8 -177°; N6-C7-N9-C10 -172°; C7-N9-C10-C11 -60°; C13-C14-C15-N16 59°  0.101
3          C1-N2-C3-C4 170°; N5-N6-C7-O8 179°; N6-C7-N9-C10 178°; C7-N9-C10-C11 -137°; C13-C14-C15-N16 52°   0.161
4          C1-N2-C3-C4 24°; N5-N6-C7-O8 -180°; N6-C7-N9-C10 179°; C7-N9-C10-C11 -138°; C13-C14-C15-N16 52°   0.210
5          C1-N2-C3-C4 -170°; N5-N6-C7-O8 21°; N6-C7-N9-C10 -176°; C7-N9-C10-C11 -139°; C13-C14-C15-N16 54°  0.283